## Proton affinities, computed (isolated molecules, 298.15 K, from a machine-learned potential, ±0.5 kcal/mol)

### CC#CCC(=O)C=C(O)c1cccs1

| ion formed | atom | proton affinity (kcal/mol) |
| --- | --- | --- |
| CC#CCC(=[OH+])C=C(O)c1cccs1 | O | 213.4 |

### CCc1ccc(P(C)(C)=O)o1

| ion formed | atom | proton affinity (kcal/mol) |
| --- | --- | --- |
| CCc1ccc(P(C)(C)=[OH+])o1 | O | 223.3 |

### COC(=O)c1cccc(N)c1S

| ion formed | atom | proton affinity (kcal/mol) |
| --- | --- | --- |
| COC(=[OH+])c1cccc(N)c1S | O | 212.6 |
| COC(=O)c1cccc([NH3+])c1S | N | 212.1 |

### O=C(O)Cc1cc(CF)[nH]n1

| ion formed | atom | proton affinity (kcal/mol) |
| --- | --- | --- |
| O=C(O)Cc1cc(CF)[nH][nH+]1 | N | 222.8 |

### C=C(COC=CN)N(C)C

| ion formed | atom | proton affinity (kcal/mol) |
| --- | --- | --- |
| C=C(COC=CN)[NH+](C)C | N | 234.5 |
| C=C(COC=C[NH3+])N(C)C | N | 229.4 |

### CCc1ccnc(F)c1

| ion formed | atom | proton affinity (kcal/mol) |
| --- | --- | --- |
| CCc1cc[nH+]c(F)c1 | N | 216.9 |

### CN(C)CSCCc1ccccc1

| ion formed | atom | proton affinity (kcal/mol) |
| --- | --- | --- |
| C[NH+](C)CSCCc1ccccc1 | N | 237.9 |

### NCCC(=O)CC(N)=O

| ion formed | atom | proton affinity (kcal/mol) |
| --- | --- | --- |
| NC(=O)CC(=O)CC[NH3+] | N | 232.7 |

### O=C(C=CCF)CCl

| ion formed | atom | proton affinity (kcal/mol) |
| --- | --- | --- |
| [OH+]=C(C=CCF)CCl | O | 199.5 |

### C#CC1SCCCCC1OC(C)N

| ion formed | atom | proton affinity (kcal/mol) |
| --- | --- | --- |
| C#CC1SCCCCC1OC(C)[NH3+] | N | 228.6 |
| C#CC1[SH+]CCCCC1OC(C)N | S | 205.4 |